Vibrations, calculated (gas phase, harmonic)

**CC(C)(C)c1ccc(NS(=O)(=O)c2cnccn2)c2ncnnc12, C15H16N6O2S**

Vibrational wavenumbers, cm⁻¹: 16, 18, 30, 60, 72, 104, 110, 142, 171, 178, 192, 216, 222, 248, 255, 256, 296, 309, 324, 355, 356, 374, 392, 404, 413, 422, 451, 471, 479, 507, 523, 554, 586, 596, 618, 624, 660, 680, 698, 702, 767, 785, 796, 835, 850, 870, 876, 887, 916, 950, 954, 965, 965, 971, 981, 1001, 1008, 1033, 1040, 1058, 1061, 1061, 1098, 1152, 1162, 1175, 1186, 1195, 1226, 1244, 1247, 1258, 1285, 1316, 1318, 1328, 1364, 1395, 1397, 1403, 1420, 1427, 1431, 1456, 1481, 1484, 1491, 1500, 1502, 1509, 1518, 1529, 1535, 1551, 1575, 1611, 1629, 1654, 3030, 3032, 3035, 3099, 3102, 3108, 3114, 3149, 3151, 3185, 3201, 3211, 3214, 3217, 3229, 3495
Zero-point energy: 193.5 kcal/mol
Entropy at 298.15 K (vibrations below 60 cm^-1 counted as 60): 617.8 J/(mol K)
Rotational constants (GHz): 0.364, 0.153, 0.146

**FCNCBr, C2H5BrFN**

Vibrational wavenumbers, cm⁻¹: 86, 101, 281, 393, 526, 564, 677, 903, 993, 1017, 1133, 1219, 1261, 1305, 1350, 1425, 1490, 1524, 1544, 3081, 3120, 3146, 3198, 3592
Zero-point energy: 48.5 kcal/mol
Entropy at 298.15 K (vibrations below 60 cm^-1 counted as 60): 334.6 J/(mol K)
Rotational constants (GHz): 6.272, 1.649, 1.366